Distorted molecules, calculated positions (Å) and forces (eV/Å, ±0.009). Atoms in the order of the SMILES, hydrogens last

**CC(=O)C[C@H]1N[C@@H]1CC(C)=O**

Energy above the relaxed shape: 11.45 eV

C1: at (0.80, 1.73, -2.10); force (-9.51, 8.05, -12.59)
C2: at (-0.68, 1.74, -1.80); force (1.51, -6.42, -14.04)
O3: at (-1.48, 1.10, -2.88); force (3.48, 3.81, 6.02)
C4: at (-1.14, 1.98, -0.63); force (4.54, -0.03, 12.19)
C5: at (-1.08, 0.73, 0.37); force (-4.60, 0.30, -0.32)
N6: at (-2.30, -0.37, -0.16); force (2.99, 1.45, 0.17)
C7: at (-0.52, -0.52, 0.01); force (-3.22, 2.94, -9.08)
C8: at (-0.25, -1.44, 0.94); force (3.39, -8.85, 1.12)
C9: at (1.28, -1.40, 1.27); force (-1.34, 0.58, 2.24)
C10: at (1.91, -2.43, 2.21); force (-1.86, 19.56, 8.40)
O11: at (1.81, -0.36, 1.02); force (1.45, 0.97, -0.76)
H12: at (1.00, 1.45, -3.25); force (-0.53, 0.30, 2.78)
H13: at (1.10, 2.80, -2.04); force (-0.23, -0.28, -0.23)
H14: at (1.36, 1.37, -1.55); force (9.29, -7.30, 10.01)
H15: at (-1.96, 2.47, -0.46); force (-5.46, 2.62, 0.65)
H16: at (-0.29, 2.60, 0.20); force (-1.90, -0.85, -2.94)
H17: at (-1.36, 0.86, 1.47); force (0.86, 0.49, -1.83)
H18: at (-2.55, 0.00, -1.15); force (1.30, -0.75, 1.52)
H19: at (-0.13, -0.61, -1.19); force (-0.79, 0.14, 3.84)
H20: at (-0.89, -1.57, 1.77); force (-0.56, 0.56, 1.22)
H21: at (-0.35, -2.60, 0.48); force (0.05, 2.73, 0.76)
H22: at (2.72, -2.05, 2.67); force (3.43, 0.27, 0.31)
H23: at (1.72, -3.16, 1.90); force (-3.46, -19.44, -7.12)
H24: at (1.18, -2.24, 3.19); force (1.18, -0.85, -2.33)

**C=CS(=O)(=O)CCC(F)(F)F**

Energy above the relaxed shape: 0.37 eV

C1: at (2.26, -1.04, 2.25); force (0.01, -0.01, 0.00)
C2: at (1.92, 0.01, 1.50); force (0.00, -0.02, 0.01)
S3: at (1.30, -0.25, -0.12); force (-0.05, 0.02, -0.05)
O4: at (1.31, -1.66, -0.40); force (0.02, -0.02, 0.00)
O5: at (1.96, 0.67, -0.99); force (0.02, 0.00, 0.01)
C6: at (-0.40, 0.26, 0.02); force (-0.33, 0.11, -0.08)
C7: at (-1.04, 0.18, -1.36); force (-0.76, 0.11, -0.67)
C8: at (-2.53, 0.60, -1.40); force (3.52, 0.20, 6.54)
F9: at (-2.61, 1.87, -0.87); force (-0.31, -0.34, -0.83)
F10: at (-3.05, 0.55, -2.51); force (-2.17, -0.11, -3.98)
F11: at (-3.21, -0.16, -0.48); force (-0.17, 0.15, -0.91)
H12: at (2.69, -0.89, 3.24); force (0.00, 0.00, -0.01)
H13: at (2.14, -2.04, 1.88); force (0.00, 0.01, 0.00)
H14: at (2.03, 1.04, 1.80); force (0.00, 0.01, 0.00)
H15: at (-0.40, 1.28, 0.40); force (0.00, -0.01, 0.00)
H16: at (-0.88, -0.40, 0.74); force (-0.01, -0.01, 0.02)
H17: at (-0.53, 0.82, -2.06); force (0.14, -0.03, -0.03)
H18: at (-1.02, -0.85, -1.73); force (0.13, -0.06, -0.02)